# Conformers of COC[C@H](O)[C@@H](O)Cc1cccs1, computed (isolated molecules, atoms numbered as in the SMILES, hydrogens last, from a machine-learned potential, ±0.1 kcal/mol)

| conformer | shape | relative energy (kcal/mol) |
| --- | --- | --- |
| 1 | C1-O2-C3-C4 -174°; O2-C3-C4-O5 72°; C3-C4-O5-H20 -86°; C3-C4-C6-O7 74°; C4-C6-O7-H22 -57°; hydrogen bond O5-H···O7 2.20 Å; hydrogen bond O7-H···O2 1.94 Å | 0.00 |
| 2 | C1-O2-C3-C4 177°; O2-C3-C4-O5 -54°; C3-C4-O5-H20 43°; C3-C4-C6-O7 165°; C4-C6-O7-H22 -40°; hydrogen bond O5-H···O2 2.13 Å; hydrogen bond O7-H···O5 2.03 Å | 1.44 |
| 3 | C1-O2-C3-C4 -178°; O2-C3-C4-O5 72°; C3-C4-O5-H20 -87°; C3-C4-C6-O7 76°; C4-C6-O7-H22 -60°; hydrogen bond O5-H···O7 2.18 Å; hydrogen bond O7-H···O2 1.96 Å | 1.65 |
| 4 | C1-O2-C3-C4 -84°; O2-C3-C4-O5 -55°; C3-C4-O5-H20 43°; C3-C4-C6-O7 173°; C4-C6-O7-H22 -43°; hydrogen bond O5-H···O2 2.24 Å; hydrogen bond O7-H···O5 2.15 Å | 2.15 |
| 5 | C1-O2-C3-C4 177°; O2-C3-C4-O5 -59°; C3-C4-O5-H20 47°; C3-C4-C6-O7 -62°; C4-C6-O7-H22 -176°; hydrogen bond O5-H···O2 2.25 Å | 2.50 |